## Tautomeric equilibria (computed, gas phase, 298.15 K, ±1.5 kJ/mol)

tautomer A: tautomer B | ΔH (A to B) (kJ/mol) | ΔG (A to B) (kJ/mol) | B at equilibrium (%)
C=CCCC#CO: C=CCCC=C=O | -126 | -120 | >99
CC#CCC#CO: CC#CCC=C=O | -130 | -124 | >99
CC(=C=O)C(=N)O: CC(=C=O)C(N)=O | -45 | -48 | >99
CC(=C=O)C=C(O)O: CC(=C=O)CC(=O)O | -99 | -97 | >99
C=C(O)C(=C=O)CO: CC(=O)C(=C=O)CO | -73 | -74 | >99
C=C(O)CC(F)=C=O: CC(=O)CC(F)=C=O | -47 | -49 | >99
CC(O)=CC(F)=C=O: CC(=O)CC(F)=C=O | -26 | -29 | >99